Calculated conformers (gas phase, atoms numbered as in the SMILES, hydrogens last, ±0.1 kcal/mol):

C[Si](C)(CC(=O)N[C@@]12CCO[C@@H]1CSCC2)[C@H]1CCC[C@@H](N)CC1:

conformer  shape                                                                                                                                                       energy above the lowest (kcal/mol)
1          C1-Si2-C4-C5 -152°; Si2-C4-C5-O6 90°; C4-C5-N7-C8 -176°; C5-N7-C8-C9 58°; C1-Si2-C17-C18 166°; N7 on C8 axial; C9 on C8 equatorial; O11 on C12 axial        0.00
2          C1-Si2-C4-C5 163°; Si2-C4-C5-O6 -102°; C4-C5-N7-C8 -171°; C5-N7-C8-C9 61°; C1-Si2-C17-C18 -58°; N7 on C8 equatorial; C9 on C8 axial; O11 on C12 equatorial  1.66
3          C1-Si2-C4-C5 63°; Si2-C4-C5-O6 76°; C4-C5-N7-C8 -179°; C5-N7-C8-C9 61°; C1-Si2-C17-C18 -57°                                                                 1.70
4          C1-Si2-C4-C5 -164°; Si2-C4-C5-O6 103°; C4-C5-N7-C8 -173°; C5-N7-C8-C9 -53°; C1-Si2-C17-C18 -66°                                                             2.20
5          C1-Si2-C4-C5 -36°; Si2-C4-C5-O6 94°; C4-C5-N7-C8 -178°; C5-N7-C8-C9 64°; C1-Si2-C17-C18 58°; N7 on C8 equatorial; C9 on C8 axial; O11 on C12 equatorial     3.86

C[Si](C)(CC(=O)Nc1cc2c(cn1)CCO2)c1cccnc1:

conformer  shape                                                                                         energy above the lowest (kcal/mol)
1          C1-Si2-C4-C5 -70°; Si2-C4-C5-O6 78°; C4-C5-N7-C8 160°; C5-N7-C8-C9 14°; C1-Si2-C17-C18 -145°  0.00
2          C1-Si2-C4-C5 -73°; Si2-C4-C5-O6 79°; C4-C5-N7-C8 157°; C5-N7-C8-C9 21°; C1-Si2-C17-C18 -151°  0.04
3          C1-Si2-C4-C5 177°; Si2-C4-C5-O6 94°; C4-C5-N7-C8 175°; C5-N7-C8-C9 3°; C1-Si2-C17-C18 117°    0.89

C[Si](C)(CC(=O)Nc1ccccc1)Cc1cnncc1[N+](=O)[O-]:

conformer  shape                                                                                           energy above the lowest (kcal/mol)
1          C1-Si2-C4-C5 66°; Si2-C4-C5-O6 -51°; C4-C5-N7-C8 -167°; C5-N7-C8-C9 157°; C1-Si2-C14-C15 -71°   0.00
2          C1-Si2-C4-C5 173°; Si2-C4-C5-O6 70°; C4-C5-N7-C8 174°; C5-N7-C8-C9 -178°; C1-Si2-C14-C15 57°    2.13
3          C1-Si2-C4-C5 -81°; Si2-C4-C5-O6 -100°; C4-C5-N7-C8 -165°; C5-N7-C8-C9 154°; C1-Si2-C14-C15 45°  2.63
4          C1-Si2-C4-C5 -73°; Si2-C4-C5-O6 -89°; C4-C5-N7-C8 -169°; C5-N7-C8-C9 178°; C1-Si2-C14-C15 26°   2.87
5          C1-Si2-C4-C5 -47°; Si2-C4-C5-O6 -70°; C4-C5-N7-C8 -173°; C5-N7-C8-C9 169°; C1-Si2-C14-C15 -57°  3.86

C[Si](C)(CC(=O)Nc1ccccc1)c1ccc(OC#N)cc1:

conformer  shape                                                                                           energy above the lowest (kcal/mol)
1          C1-Si2-C4-C5 -78°; Si2-C4-C5-O6 75°; C4-C5-N7-C8 156°; C5-N7-C8-C9 -155°; C1-Si2-C14-C15 -158°  0.00
2          C1-Si2-C4-C5 161°; Si2-C4-C5-O6 76°; C4-C5-N7-C8 155°; C5-N7-C8-C9 -154°; C1-Si2-C14-C15 160°   0.11

C[Si](C)(CC(=O)O)[C@@H](CO)c1cc(O[C@@H]2CCCN2)ns1:

conformer  shape                                                                                                                            energy above the lowest (kcal/mol)
1          C1-Si2-C4-C5 164°; Si2-C4-C5-O6 83°; C4-C5-O7-H30 179°; C1-Si2-C8-C9 -44°; Si2-C8-C9-O10 -47°                                    0.00
2          C1-Si2-C4-C5 148°; Si2-C4-C5-O6 76°; C4-C5-O7-H30 176°; C1-Si2-C8-C9 157°; Si2-C8-C9-O10 59°; hydrogen bond O10-H···O6 1.90 Å    0.62
3          C1-Si2-C4-C5 166°; Si2-C4-C5-O6 55°; C4-C5-O7-H30 179°; C1-Si2-C8-C9 -171°; Si2-C8-C9-O10 -53°; hydrogen bond O10-H···O6 2.03 Å  0.85
4          C1-Si2-C4-C5 -70°; Si2-C4-C5-O6 80°; C4-C5-O7-H30 177°; C1-Si2-C8-C9 -178°; Si2-C8-C9-O10 -169°                                  4.28
5          C1-Si2-C4-C5 65°; Si2-C4-C5-O6 86°; C4-C5-O7-H30 178°; C1-Si2-C8-C9 -50°; Si2-C8-C9-O10 -175°                                    5.00

C[Si](C)(CC(=O)O)[C@@H](CO)c1cc(O[C@H]2CCCN2)ns1:

conformer  shape                                                                                            energy above the lowest (kcal/mol)
1          C1-Si2-C4-C5 57°; Si2-C4-C5-O6 83°; C4-C5-O7-H30 177°; C1-Si2-C8-C9 -76°; Si2-C8-C9-O10 58°      0.00
2          C1-Si2-C4-C5 -172°; Si2-C4-C5-O6 65°; C4-C5-O7-H30 178°; C1-Si2-C8-C9 162°; Si2-C8-C9-O10 53°    0.09
3          C1-Si2-C4-C5 64°; Si2-C4-C5-O6 86°; C4-C5-O7-H30 178°; C1-Si2-C8-C9 -51°; Si2-C8-C9-O10 -171°    1.10
4          C1-Si2-C4-C5 -71°; Si2-C4-C5-O6 78°; C4-C5-O7-H30 177°; C1-Si2-C8-C9 165°; Si2-C8-C9-O10 62°     1.57
5          C1-Si2-C4-C5 -171°; Si2-C4-C5-O6 -117°; C4-C5-O7-H30 179°; C1-Si2-C8-C9 162°; Si2-C8-C9-O10 53°  2.31